Isomers of C6H8F2S2, calculated (isolated molecules, 298.15 K, from a machine-learned potential, ±0.5 kcal/mol):

| isomer | relative enthalpy (kcal/mol) |
| --- | --- |
| C=C[C@H](S/C=C\S)C(F)F | 0.0 |
| C#CCCSSCC(F)F | 8.1 |